## Computed bond strengths (isolated molecules, 298.15 K, some bonds left out, from a machine-learned potential, ±0.6 kcal/mol)

### CC(C)(C)c1c[nH]c2cc(C(F)(F)F)ccc12

bond: radicals formed, bond dissociation enthalpy (kcal/mol)
- C-C: methyl radical ([CH3]) + C[C](C)c1c[nH]c2cc(C(F)(F)F)ccc12, 77.3
- C-C: tert-butyl radical (C[C](C)C) + FC(F)(F)c1ccc2[c]c[nH]c2c1, 107.0
- C-C: CC(C)(C)c1c[nH]c2c[c]ccc12 + F[C](F)F, 112.0
- C-F: CC(C)(C)c1c[nH]c2cc([C](F)F)ccc12 + fluorine atom ([F]), 119.8
- C-H: [CH2]C(C)(C)c1c[nH]c2cc(C(F)(F)F)ccc12 + hydrogen atom ([H]), 101.9
- C-H: CC(C)(C)c1[c][nH]c2cc(C(F)(F)F)ccc12 + hydrogen atom ([H]), 118.8
- N-H: CC(C)(C)C1=C[N]c2cc(C(F)(F)F)ccc21 + hydrogen atom ([H]), 91.9
- C-H: CC(C)(C)c1c[nH]c2[c]c(C(F)(F)F)ccc12 + hydrogen atom ([H]), 114.8
- C-H: CC(C)(C)c1c[nH]c2cc(C(F)(F)F)[c]cc12 + hydrogen atom ([H]), 114.3
- C-H: CC(C)(C)c1c[nH]c2cc(C(F)(F)F)c[c]c12 + hydrogen atom ([H]), 112.4

### CC(C)(C)c1c[nH]c2cc(C(N)=O)ccc12

- C-C: methyl radical ([CH3]) + C[C](C)c1c[nH]c2cc(C(N)=O)ccc12, 77.3
- C-C: tert-butyl radical (C[C](C)C) + NC(=O)c1ccc2[c]c[nH]c2c1, 106.8
- C-C: CC(C)(C)c1c[nH]c2c[c]ccc12 + N[C]=O, 102.1
- C-N: CC(C)(C)c1c[nH]c2cc([C]=O)ccc12 + amino radical ([NH2]), 97.4
- C-H: [CH2]C(C)(C)c1c[nH]c2cc(C(N)=O)ccc12 + hydrogen atom ([H]), 101.9
- C-H: CC(C)(C)c1[c][nH]c2cc(C(N)=O)ccc12 + hydrogen atom ([H]), 118.7
- N-H: CC(C)(C)C1=C[N]c2cc(C(N)=O)ccc21 + hydrogen atom ([H]), 91.3
- C-H: CC(C)(C)c1c[nH]c2[c]c(C(N)=O)ccc12 + hydrogen atom ([H]), 112.4
- N-H: CC(C)(C)c1c[nH]c2cc(C([NH])=O)ccc12 + hydrogen atom ([H]), 110.0
- C-H: CC(C)(C)c1c[nH]c2cc(C(N)=O)[c]cc12 + hydrogen atom ([H]), 111.0
- C-H: CC(C)(C)c1c[nH]c2cc(C(N)=O)c[c]c12 + hydrogen atom ([H]), 112.0

### CC(C)(C)c1c[nH]c2cc(C3CC3)ccc12

- C-C: methyl radical ([CH3]) + C[C](C)c1c[nH]c2cc(C3CC3)ccc12, 77.7
- C-C: tert-butyl radical (C[C](C)C) + [c]1c[nH]c2cc(C3CC3)ccc12, 106.5
- C-C: CC(C)(C)c1c[nH]c2c[c]ccc12 + [CH]1CC1, 112.5
- C-H: [CH2]C(C)(C)c1c[nH]c2cc(C3CC3)ccc12 + hydrogen atom ([H]), 102.2
- N-H: CC(C)(C)C1=C[N]c2cc(C3CC3)ccc21 + hydrogen atom ([H]), 89.0
- C-H: CC(C)(C)c1c[nH]c2[c]c(C3CC3)ccc12 + hydrogen atom ([H]), 113.1
- C-H: CC(C)(C)c1c[nH]c2cc([C]3CC3)ccc12 + hydrogen atom ([H]), 96.8
- C-H: CC(C)(C)c1c[nH]c2cc(C3[CH]C3)ccc12 + hydrogen atom ([H]), 107.9
- C-H: CC(C)(C)c1c[nH]c2cc(C3CC3)[c]cc12 + hydrogen atom ([H]), 112.3
- C-H: CC(C)(C)c1c[nH]c2cc(C3CC3)c[c]c12 + hydrogen atom ([H]), 111.7

### CC(C)(C)c1c[nH]c2cc(C=O)ccc12

- C-C: methyl radical ([CH3]) + C[C](C)c1c[nH]c2cc(C=O)ccc12, 77.3
- C-C: tert-butyl radical (C[C](C)C) + O=Cc1ccc2[c]c[nH]c2c1, 106.9
- C-C: CC(C)(C)c1c[nH]c2c[c]ccc12 + formyl radical ([CH]=O), 101.1
- C-H: [CH2]C(C)(C)c1c[nH]c2cc(C=O)ccc12 + hydrogen atom ([H]), 102.2
- C-H: CC(C)(C)c1[c][nH]c2cc(C=O)ccc12 + hydrogen atom ([H]), 118.6
- N-H: CC(C)(C)C1=C[N]c2cc(C=O)ccc21 + hydrogen atom ([H]), 91.8
- C-H: CC(C)(C)c1c[nH]c2[c]c(C=O)ccc12 + hydrogen atom ([H]), 114.2
- C-H: CC(C)(C)c1c[nH]c2cc([C]=O)ccc12 + hydrogen atom ([H]), 90.7
- C-H: CC(C)(C)c1c[nH]c2cc(C=O)[c]cc12 + hydrogen atom ([H]), 113.6
- C-H: CC(C)(C)c1c[nH]c2cc(C=O)c[c]c12 + hydrogen atom ([H]), 112.2